Calculated enthalpies of isomers of C7H11ClO2 (isolated molecules, 298.15 K, machine-learned potential, ±0.5 kcal/mol)

{"isomer": "C=C[C@H](OC)O/C=C\\CCl", "enthalpy_above_the_lowest_of_these_kcal_per_mol": 68.2}
{"isomer": "COCCC(=O)/C=C/CCl", "enthalpy_above_the_lowest_of_these_kcal_per_mol": 51.5}
{"isomer": "C=C[C@H](Cl)OC/C=C/OC", "enthalpy_above_the_lowest_of_these_kcal_per_mol": 70.5}
{"isomer": "O=C(O)[C@H]1CCCC[C@@H]1Cl", "enthalpy_above_the_lowest_of_these_kcal_per_mol": 0.0}
{"isomer": "CC(C)(C)C(=O)C(=O)CCl", "enthalpy_above_the_lowest_of_these_kcal_per_mol": 30.3}